Enthalpies of isomers of C6H14O4, computed (isolated molecules, 298.15 K, from a machine-learned potential, ±0.8 kJ/mol):

{"isomer": "COCC[C@H](O)[C@@H](O)CO", "enthalpy_above_the_lowest_of_these_kj_per_mol": 0}
{"isomer": "COCC[C@H](O)[C@H](O)CO", "enthalpy_above_the_lowest_of_these_kj_per_mol": 5}